**Geometry and vibrations of CS[C@@H](/C=N\O)[Si@](C)(CC#N)c1nnc[nH]1, C8H13N5OSSi, calculated (gas phase, Å, at the energy minimum)**

Frequencies (harmonic, cm-1): 18, 39, 46, 62, 62, 76, 100, 107, 121, 139, 160, 164, 176, 186, 202, 222, 262, 277, 320, 344, 361, 410, 442, 517, 540, 606, 626, 677, 700, 710, 721, 732, 755, 803, 810, 829, 842, 854, 909, 922, 956, 967, 979, 986, 1008, 1029, 1085, 1118, 1134, 1171, 1203, 1208, 1226, 1300, 1322, 1325, 1358, 1385, 1387, 1433, 1459, 1461, 1471, 1473, 1489, 1528, 1689, 2287, 3033, 3047, 3059, 3060, 3118, 3121, 3123, 3141, 3150, 3178, 3278, 3596, 3838
Zero-point energy: 5.891 eV
Entropy at 298.15 K (vibrations below 60 cm^-1 counted as 60): 598.1 J/(mol K)
Rotational constants (GHz): 0.506, 0.372, 0.266

29
C8H13N5OSSi
C 2.044 1.196 -2.321
C -1.719 -0.379 -1.100
H 2.078 -1.688 -1.393
H 0.942 -0.092 3.756
H 2.629 -0.294 1.317
H 0.715 -2.655 -0.811
N 3.181 1.146 -2.529
H -0.150 1.000 1.125
H 0.048 1.107 -2.956
C 0.620 1.190 -2.030
N -3.717 -0.180 -1.964
H 1.955 3.461 0.923
C 0.996 -1.817 -1.448
H -0.297 -1.267 4.239
C -3.830 -0.770 -0.802
C -0.041 -0.493 3.520
N -2.615 -0.921 -0.220
S -0.018 -1.269 1.892
C 1.917 0.500 1.130
C 0.487 0.146 0.881
N 2.419 1.674 1.146
N -2.374 0.070 -2.154
H 0.340 2.124 -1.544
H -0.785 0.299 3.556
H 0.737 -2.068 -2.477
Si 0.133 -0.261 -0.936
H -4.753 -1.094 -0.356
H -2.384 -1.316 0.679
O 1.444 2.650 0.874